**Heats of reaction, computed (gas phase, 298.15 K, ±1.8 to 5 kJ/mol)**

{"reaction": "CCCF + CF ⇌ FCCCF + C", "heat_of_reaction_kj_per_mol": -25}
{"reaction": "FCC(Cl)CF + Cl ⇌ FCCCF + ClCl", "heat_of_reaction_kj_per_mol": 116}
{"reaction": "2 CCF ⇌ FCCCF + C", "heat_of_reaction_kj_per_mol": -9}
{"reaction": "FCCC(F)Cl + Cl ⇌ FCCCF + ClCl", "heat_of_reaction_kj_per_mol": 129}
{"reaction": "C#CC(O)=Cc1ccc(Cl)cc1 + O ⇌ C#CC(O)(O)Cc1ccc(Cl)cc1", "heat_of_reaction_kj_per_mol": -39}
{"reaction": "C#CC(O)(O)Cc1ccc(Cl)c([N+](=O)[O-])c1 + O ⇌ C#CC(O)(O)Cc1ccc(Cl)cc1 + O[N+](=O)[O-]", "heat_of_reaction_kj_per_mol": 97}
{"reaction": "C#CC + OC(O)Cc1ccc(Cl)cc1 ⇌ C#CC(O)(O)Cc1ccc(Cl)cc1 + C", "heat_of_reaction_kj_per_mol": -3}
{"reaction": "C#CC(O)(O)Cc1ccc(Cl)c(Cl)c1 + Cl ⇌ C#CC(O)(O)Cc1ccc(Cl)cc1 + ClCl", "heat_of_reaction_kj_per_mol": 114}
{"reaction": "CC(Cl)CCC(F)(F)F + CF ⇌ FCC(Cl)CCC(F)(F)F + C", "heat_of_reaction_kj_per_mol": -17}
{"reaction": "FCC=CCC(F)(F)F + Cl ⇌ FCC(Cl)CCC(F)(F)F", "heat_of_reaction_kj_per_mol": -68}
{"reaction": "FC(Cl)C(Cl)CCC(F)(F)F + Cl ⇌ FCC(Cl)CCC(F)(F)F + ClCl", "heat_of_reaction_kj_per_mol": 122}
{"reaction": "FCC(Cl)(Cl)CCC(F)(F)F + Cl ⇌ FCC(Cl)CCC(F)(F)F + ClCl", "heat_of_reaction_kj_per_mol": 112}
{"reaction": "CP(=O)(CCl)Cc1cccs1 + Cl ⇌ CP(C)(=O)Cc1cccs1 + ClCl", "heat_of_reaction_kj_per_mol": 104}
{"reaction": "CP(C)(=O)Cc1ccc([N+](=O)[O-])s1 + O ⇌ CP(C)(=O)Cc1cccs1 + O[N+](=O)[O-]", "heat_of_reaction_kj_per_mol": 113}
{"reaction": "CP(C)(=O)C(Cl)c1cccs1 + Cl ⇌ CP(C)(=O)Cc1cccs1 + ClCl", "heat_of_reaction_kj_per_mol": 109}
{"reaction": "CP(C)(=O)Cc1cc(Cl)cs1 + Cl ⇌ CP(C)(=O)Cc1cccs1 + ClCl", "heat_of_reaction_kj_per_mol": 116}
{"reaction": "O=[N+]([O-])c1cc(Br)nc2cc(S)ccc12 + O ⇌ Sc1ccc2ccc(Br)nc2c1 + O[N+](=O)[O-]", "heat_of_reaction_kj_per_mol": 99}
{"reaction": "Sc1cc(Cl)c2ccc(Br)nc2c1 + Cl ⇌ Sc1ccc2ccc(Br)nc2c1 + ClCl", "heat_of_reaction_kj_per_mol": 120}
{"reaction": "Sc1ccc2cc(Cl)c(Br)nc2c1 + Cl ⇌ Sc1ccc2ccc(Br)nc2c1 + ClCl", "heat_of_reaction_kj_per_mol": 109}
{"reaction": "Sc1ccc2ccc(Cl)nc2c1 + Br ⇌ Sc1ccc2ccc(Br)nc2c1 + Cl", "heat_of_reaction_kj_per_mol": -2}
{"reaction": "O=C(Nc1nc([N+](=O)[O-])n[nH]1)C1CCCCc2nn[nH]c21 + O ⇌ O=C(Nc1ncn[nH]1)C1CCCCc2nn[nH]c21 + O[N+](=O)[O-]", "heat_of_reaction_kj_per_mol": 85}
{"reaction": "Nc1ncn[nH]1 + O=C(O)C1CCCCc2nn[nH]c21 ⇌ O=C(Nc1ncn[nH]1)C1CCCCc2nn[nH]c21 + O", "heat_of_reaction_kj_per_mol": -20}
{"reaction": "O=C(Nc1nc(Cl)n[nH]1)C1CCCCc2nn[nH]c21 + Cl ⇌ O=C(Nc1ncn[nH]1)C1CCCCc2nn[nH]c21 + ClCl", "heat_of_reaction_kj_per_mol": 111}
{"reaction": "CC1CCCCc2nn[nH]c21 + O=CNc1ncn[nH]1 ⇌ O=C(Nc1ncn[nH]1)C1CCCCc2nn[nH]c21 + C", "heat_of_reaction_kj_per_mol": -36}